Calculated interaction energies (isolated molecules, molecules kept rigid in the shapes that they have in contact, zero with the same shapes far apart, machine-learned potential, ±0.004 eV):

formamide (NC=O) and fluoromethane (CF), H···F:

| distance (Å) | energy (eV) |
| --- | --- |
| 1.58 | -0.078 |
| 1.78 | -0.235 |
| 1.98 | -0.268 |
| 2.18 | -0.251 |
| 2.38 | -0.218 |
| 2.68 | -0.166 |
| 2.98 | -0.125 |
| 3.48 | -0.079 |
| 3.98 | -0.052 |
| 4.98 | -0.026 |
| 5.98 | -0.014 |
| 7.98 | -0.006 |

fluoromethane (CF) and nitrogen (N#N), C···N:

| distance (Å) | energy (eV) |
| --- | --- |
| 3.10 | -0.007 |
| 3.30 | -0.033 |
| 3.50 | -0.039 |
| 3.70 | -0.036 |
| 3.90 | -0.030 |
| 4.20 | -0.022 |
| 4.50 | -0.016 |
| 5.00 | -0.009 |
| 5.50 | -0.006 |
| 6.50 | -0.002 |
| 7.50 | -0.001 |
| 9.50 | 0.000 |

COC[SiH2]C and dimethylamine (CNC), O···H:

| distance (Å) | energy (eV) |
| --- | --- |
| 1.79 | -0.094 |
| 1.99 | -0.195 |
| 2.19 | -0.217 |
| 2.39 | -0.205 |
| 2.59 | -0.181 |
| 2.89 | -0.141 |
| 3.19 | -0.106 |
| 3.69 | -0.064 |
| 4.19 | -0.039 |
| 5.19 | -0.015 |
| 6.19 | -0.007 |
| 8.19 | -0.002 |

benzene (c1ccccc1) and fluorobenzene (Fc1ccccc1), C···C:

| distance (Å) | energy (eV) |
| --- | --- |
| 3.02 | -0.057 |
| 3.22 | -0.125 |
| 3.42 | -0.141 |
| 3.62 | -0.133 |
| 3.82 | -0.116 |
| 4.12 | -0.087 |
| 4.42 | -0.063 |
| 4.92 | -0.035 |
| 5.42 | -0.019 |
| 6.42 | -0.008 |
| 7.42 | -0.003 |
| 9.42 | -0.001 |

pyridinium (c1cc[nH+]cc1) and phenol (Oc1ccccc1), H···O:

| distance (Å) | energy (eV) |
| --- | --- |
| 1.33 | -0.367 |
| 1.53 | -0.711 |
| 1.73 | -0.785 |
| 1.93 | -0.746 |
| 2.13 | -0.667 |
| 2.43 | -0.541 |
| 2.73 | -0.435 |
| 3.23 | -0.310 |
| 3.73 | -0.230 |
| 4.73 | -0.139 |
| 5.73 | -0.092 |
| 7.73 | -0.050 |

C[P@@H]C(=O)O and thiophene (c1ccsc1), O···S:

| distance (Å) | energy (eV) |
| --- | --- |
| 3.21 | -0.123 |
| 3.41 | -0.202 |
| 3.61 | -0.221 |
| 3.81 | -0.209 |
| 4.01 | -0.185 |
| 4.31 | -0.144 |
| 4.61 | -0.108 |
| 5.11 | -0.064 |
| 5.61 | -0.037 |
| 6.61 | -0.014 |
| 7.61 | -0.005 |
| 9.61 | -0.001 |